Computed electron affinities of radicals (gas phase, 298.15 K, ±0.5 kcal/mol)

| radical | anion | electron affinity (kcal/mol) |
| --- | --- | --- |
| CC(=N[O])S(C)(=O)=O | CC(=N[O-])S(C)(=O)=O | 59.2 |
| [CH2]S(=O)(=O)C(C)=NO | [CH2-]S(=O)(=O)C(C)=NO | 65.7 |
| CC(=N[O])c1ccco1 | CC(=N[O-])c1ccco1 | 42.1 |
| CC(=N[O])c1cccs1 | CC(=N[O-])c1cccs1 | 48.6 |
| CC(=O)[CH]C(S)=NO | CC(=O)[CH-]C(S)=NO | 52.1 |
| CC(=O)CC([S])=NO | CC(=O)CC([S-])=NO | 77.7 |
| [CH2]C(=O)CCC=NO | [CH2-]C(=O)CCC=NO | 47.8 |
| CC(=O)[CH]CC=NO | CC(=O)[CH-]CC=NO | 47.0 |
| CC(=O)CCC=N[O] | CC(=O)CCC=N[O-] | 41.1 |
| [CH2]C(=O)NC(C)=NO | [CH2-]C(=O)NC(C)=NO | 47.1 |
| CC(=O)[N]C(C)=NO | CC(=O)[N-]C(C)=NO | 68.9 |
| CC(=O)NC(C)=N[O] | CC(=O)NC(C)=N[O-] | 51.1 |
| [CH2]C(=O)NCC=NO | [CH2-]C(=O)NCC=NO | 40.1 |
| CC(=O)[N]CC=NO | CC(=O)[N-]CC=NO | 75.8 |
| CC(=O)NCC=N[O] | CC(=O)NCC=N[O-] | 49.4 |
| [CH2]C(=O)OC(C)=NO | [CH2-]C(=O)OC(C)=NO | 52.5 |
| CC(=O)OC(C)=N[O] | CC(=O)OC(C)=N[O-] | 47.9 |
| CC(C#N)=N[O] | CC(C#N)=N[O-] | 58.7 |
| CC(C)(C)CC=N[O] | CC(C)(C)CC=N[O-] | 35.2 |
| CC(C)C(CC[O])=NO | CC(C)C(CC[O-])=NO | 50.1 |
| CC(C)C(CCO)=N[O] | CC(C)C(CCO)=N[O-] | 48.3 |